Geometry, calculated (gas phase, Å, at the energy minimum)

36
C14H18N2O2
C -1.0102 -1.3319 -2.0039
C 0.3957 0.7910 -0.2470
H -0.4823 -3.2733 -0.0305
H -1.7094 -1.0517 -3.9904
H 0.0393 3.6810 4.8370
C -0.7525 -1.2849 -3.5084
H -1.4788 -0.3847 -1.7279
C 0.3506 -3.0200 -0.6898
C 0.3526 4.1080 2.2125
N 0.0914 0.4553 2.7103
H 1.0619 -0.9345 0.7672
H -0.0916 -2.4816 -5.1567
H 0.4783 2.6749 0.4029
C 0.2187 1.6439 2.1386
H -1.7493 -2.1121 -1.8007
C -0.2375 -2.5900 -4.0834
O 0.1861 -0.2749 -3.8469
C -0.0862 1.5271 4.8532
C -0.0581 0.4084 4.0386
H 1.2770 -3.1947 -0.1416
H 0.7229 -2.8510 -3.6408
C 0.2514 -0.6691 0.0857
H 1.1209 -1.3214 -1.7480
H 0.3238 -3.7033 -1.5365
H -0.2119 1.4283 5.9203
O 0.5447 1.2061 -1.3846
H -0.1595 -0.5830 4.4597
C 0.2081 2.8541 2.8757
H -0.6568 -0.8040 0.6766
H 0.5913 6.0669 1.0908
H -0.9446 -3.4013 -3.9071
C 0.4797 5.1452 1.6071
N 0.3701 1.7368 0.7637
H 0.2687 0.3356 -3.1036
C 0.0514 2.7720 4.2532
C 0.2441 -1.5674 -1.1452

Structure: C#Cc1cccnc1NC(=O)C[C@@H](C)C[C@H](C)O

16
C7H6N2O
C -0.4018 -0.4722 -0.4648
N 0.9639 0.6199 1.1997
C 0.7702 -0.4332 2.0060
H -0.1087 -2.3578 2.3366
O 1.2227 2.7803 -0.1735
H -0.0712 1.9515 -1.4190
H -1.1977 -2.3755 0.0734
H 1.4246 2.4186 0.7090
N 0.6990 1.6526 -0.8374
C -0.9961 -0.4067 -1.7578
C -1.4797 -0.2962 -2.8589
C -0.5860 -1.5440 0.3929
C 0.4059 0.5948 -0.0039
C 0.0148 -1.5341 1.6513
H 1.2452 -0.3739 2.9756
H -1.9052 -0.2241 -3.8291

Structure: C#Cc1cccnc1NO

36
C15H14N3O3P
C 0.6182 0.0375 -1.1668
C 1.6636 0.3383 -3.2879
N 0.2328 2.7925 -3.4927
H -4.1184 -0.0540 0.3945
O -2.0493 -0.3002 -1.1562
C -1.4893 0.1768 -0.2147
C 0.1195 2.1113 -2.4178
H -0.3392 4.3928 -4.2452
H -0.4777 2.4867 -1.5930
N -1.5079 0.9725 2.0711
P 0.8251 -2.1242 0.5577
C -3.7409 0.7203 2.4608
O -0.4911 3.9810 -3.3919
C -1.9963 2.0170 5.3940
C -3.4929 0.3270 1.1803
C 1.2470 -1.1898 -0.9613
H -1.8123 2.3831 6.3734
C 1.9894 -3.5335 0.4307
H 2.5969 -2.5910 -1.8721
C 1.7058 -1.1147 1.8153
H 1.8204 0.9341 -4.1746
H 1.6969 -4.1976 -0.3812
H 1.6739 -1.6517 2.7635
C 0.8054 0.8253 -2.2946
H 1.1873 -0.1666 1.9450
H 3.0226 -3.2153 0.2884
H 2.7446 -0.9356 1.5380
N -2.1500 0.4937 0.9790
H 1.9217 -4.0963 1.3613
C 2.0897 -1.6425 -1.9749
H 2.9497 -1.2533 -3.9013
C -2.1879 1.6046 4.2775
C 2.2912 -0.8840 -3.1280
C -2.4708 1.1130 2.9721
O -0.1956 0.5096 -0.1266
H -4.6823 0.7334 2.9779

Structure: C#Cc1ccn(C(=O)Oc2c(/C=N/O)cccc2P(C)C)n1

19
C8H5N3O3
O -0.6916 -1.2230 1.7718
H -3.1111 2.9448 4.4492
N 0.7752 1.0968 -0.4232
O -0.9505 1.0182 1.5762
H -1.7209 0.1325 3.3209
C 1.0532 -1.1603 -1.9381
H 1.3913 -4.2109 -4.0031
H 1.9018 2.0965 -1.8256
H 2.1980 0.0723 -3.2918
C -0.5032 -0.2007 1.1820
C 1.6406 0.0293 -2.3691
C 1.1712 -2.3551 -2.7194
C 1.2937 -3.3368 -3.4077
N 0.3654 -1.2288 -0.7922
C 1.4721 1.1400 -1.5605
O -2.7871 2.0533 4.3071
N -2.1249 2.1741 3.0787
C -1.6401 1.0499 2.7546
C 0.2667 -0.0921 -0.1097

Structure: C#Cc1ccnc(C(=O)O/C=N/O)n1

32
C14H12N4OS
C -1.9410 2.0300 -3.0176
C 2.1670 -2.0638 3.2829
C -3.3064 2.0314 -4.7275
N 2.3684 0.4998 2.2082
H -0.2961 3.2979 -2.5235
H 3.8250 -1.4596 4.5269
H 0.4590 1.2214 -1.9335
H -1.5452 3.2319 -1.2940
H -2.5011 -0.9421 -1.6348
C 2.0614 -3.3782 3.8371
C 1.9725 -4.4845 4.3098
C -1.7204 -0.2850 -2.0139
S -3.3457 0.3665 -4.2864
C -2.2504 0.7015 -3.0065
H 3.9280 0.8076 3.5034
H 1.8900 -5.4591 4.7228
C 1.4455 -0.3613 1.7777
N -0.2382 1.6031 -1.3018
H -1.9231 0.9795 -0.2969
O -0.7894 -1.5599 0.2908
C -1.1074 0.5143 -0.8614
H -0.9592 -0.9277 -2.4635
H -3.8834 2.3945 -5.5634
N -2.5451 2.7873 -3.9926
H 0.8393 1.1233 0.5048
C 1.2970 -1.6570 2.2739
H 0.5335 -2.3090 1.8858
C 3.1911 0.0874 3.1739
N 0.6340 0.1700 0.7744
C -0.4029 -0.4184 0.1200
C -0.9946 2.6308 -2.0209
C 3.1379 -1.1725 3.7460

Structure: C#Cc1ccnc(NC(=O)[C@@H]2Cc3scnc3CN2)c1

22
C10H7BN2O2
H 2.5543 -1.1963 -2.4215
N -0.0012 -1.5466 1.2985
N 0.3088 1.0416 -1.3067
C 1.3992 -1.4716 -0.6432
H -2.2373 0.7027 2.4181
C -1.1017 0.9961 0.6380
C -1.4898 0.2925 1.7536
C 0.4053 -0.8783 0.1881
H -0.7034 2.6190 -1.2776
C 2.4627 -3.8144 -0.0891
C 1.2266 0.4675 -2.0525
H -1.2304 -1.5119 2.9224
H 1.5397 1.0117 -2.9344
O -1.3770 3.1219 -0.7833
H 2.8940 -4.7595 0.1300
C -0.9165 -0.9668 2.0406
C 1.9600 -2.7428 -0.3209
B -1.7313 2.4077 0.3059
C -0.1110 0.3853 -0.1849
H -2.9915 3.7415 0.9047
C 1.8031 -0.7826 -1.7658
O -2.6626 2.8833 1.1801

Structure: C#Cc1ccnc2c(B(O)O)ccnc12